## Reaction energies, calculated (gas phase, 298.15 K, ±0.5 to 1.2 kcal/mol)

reaction	reaction enthalpy (kcal/mol)	ΔG (kcal/mol)
CC(=O)NCOC(=O)C(O)C#N + O -> CC(=O)NCOC(=O)C(O)C(N)=O	-26.7	-14.2
CC(=O)NCOC(=O)C(O)C#N + ClCl -> N#CC(O)C(=O)OCNC(=O)CCl + Cl	-25.8	-24.4
CC(=O)NCOC(=O)C(O)C#N + C -> CC(=O)NCOC(C)=O + N#CCO	0.8	-2.3
CC(=O)NCOC(=O)C(O)C#N + C -> CC(=O)NCOC=O + CC(O)C#N	4.2	1.8
NC(=O)c1cccc(C(=O)NCCO)c1 + ClCl -> NC(=O)c1cccc(C(=O)NC(Cl)CO)c1 + Cl	-31.6	-31.0
NC(=O)c1cccc(C(=O)NCCO)c1 -> C=CNC(=O)c1cccc(C(N)=O)c1 + O	7.3	-4.2
NC(=O)c1cccc(C(=O)NCCO)c1 + O -> N + O=C(O)c1cccc(C(=O)NCCO)c1	0.4	0.5
NC(=O)c1cccc(C(=O)NCCO)c1 + ClCl -> NC(=O)c1cccc(C(=O)NCCO)c1Cl + Cl	-22.1	-21.9
CS(=O)(=O)CC=NC[N+](=O)[O-] + 3 [H][H] -> CS(=O)(=O)CC=NCN + 2 O	-107.8	-104.9
CS(=O)(=O)CC=NC[N+](=O)[O-] + C -> C=NC[N+](=O)[O-] + CCS(C)(=O)=O	8.4	5.5
CS(=O)(=O)CC=NC[N+](=O)[O-] + ClCl -> CS(=O)(=O)C(Cl)C=NC[N+](=O)[O-] + Cl	-22.2	-21.6
CS(=O)(=O)CC=NC[N+](=O)[O-] + C -> CC=NC[N+](=O)[O-] + CS(C)(=O)=O	2.0	-0.5
N#CCc1cnn[nH]1 + ClCl -> N#CCc1[nH]nnc1Cl + Cl	-26.6	-26.1
N#CCc1cnn[nH]1 + C -> CC#N + Cc1cnn[nH]1	-2.4	-3.9
N#CCc1cnn[nH]1 + O[N+](=O)[O-] -> N#CCc1[nH]nnc1[N+](=O)[O-] + O	-25.4	-23.8
N#CCc1cnn[nH]1 + ClCl -> N#CC(Cl)c1cnn[nH]1 + Cl	-21.1	-20.7
COc1ccc(CCC=O)cc1 + [H][H] -> COc1ccc(CCCO)cc1	-16.9	-8.3
COc1ccc(CCC=O)cc1 + ClCl -> COc1ccc(C(Cl)CC=O)cc1 + Cl	-29.3	-28.6
COc1ccc(CCC=O)cc1 + O -> COc1ccc(CCC(O)O)cc1	-7.5	4.3
COc1ccc(CCC=O)cc1 + C -> CCC=O + COc1ccc(C)cc1	2.7	-0.4
CN(C)c1cccc(S(=O)(=O)NCC(N)=O)c1 + C -> CCNS(=O)(=O)c1cccc(N(C)C)c1 + NC=O	8.9	5.3
CN(C)c1cccc(S(=O)(=O)NCC(N)=O)c1 + ClCl -> CN(C)c1ccc(Cl)c(S(=O)(=O)NCC(N)=O)c1 + Cl	-26.5	-26.4
CN(C)c1cccc(S(=O)(=O)NCC(N)=O)c1 + O[N+](=O)[O-] -> CN(C)c1cc(S(=O)(=O)NCC(N)=O)ccc1[N+](=O)[O-] + O	-24.8	-22.9
CN(C)c1cccc(S(=O)(=O)NCC(N)=O)c1 + C -> CC(N)=O + CNS(=O)(=O)c1cccc(N(C)C)c1	4.9	0.2
NCNCN + ClCl -> NCNC(N)Cl + Cl	-36.7	-36.5
O=S(=O)(Nc1ccnnc1)c1ccc2ccccc2n1 + O[N+](=O)[O-] -> O=[N+]([O-])c1cnncc1NS(=O)(=O)c1ccc2ccccc2n1 + O	-26.2	-24.0
O=S(=O)(Nc1ccnnc1)c1ccc2ccccc2n1 + O[N+](=O)[O-] -> O=[N+]([O-])c1cc(S(=O)(=O)Nc2ccnnc2)nc2ccccc12 + O	-22.6	-21.0
O=S(=O)(Nc1ccnnc1)c1ccc2ccccc2n1 + ClCl -> O=S(=O)(Nc1ccnnc1)c1ccc2cccc(Cl)c2n1 + Cl	-27.7	-27.0
O=S(=O)(Nc1ccnnc1)c1ccc2ccccc2n1 + ClCl -> O=S(=O)(Nc1cnnc(Cl)c1)c1ccc2ccccc2n1 + Cl	-28.2	-27.3
COCCCCCC(C)=O + ClCl -> COCCCCC(Cl)C(C)=O + Cl	-28.0	-27.4
COCCCCCC(C)=O + CN -> CN=C(C)CCCCCOC + O	0.7	2.2
COCCCCCC(C)=O + [H][H] -> COCCCCCC(C)O	-13.4	-2.8
COCCCCCC(C)=O + C#N -> COCCCCCC(C)(O)C#N	-13.9	0.2
Oc1cnc(O)nc1 + O[N+](=O)[O-] -> O=[N+]([O-])c1nc(O)ncc1O + O	-30.2	-28.3
Oc1cnc(O)nc1 + ClCl -> Oc1ncc(O)c(Cl)n1 + Cl	-32.4	-31.7
CC(=N)OC[Si](C)(C)C + ClCl -> C[Si](C)(C)COC(=N)CCl + Cl	-26.1	-25.4
CC(=N)OC[Si](C)(C)C + C -> CC + C[Si](C)(C)COC=N	8.5	7.7
CC(=N)OC[Si](C)(C)C + [H][H] -> CC(N)OC[Si](C)(C)C	-13.5	-4.6
CC(=N)OC[Si](C)(C)C + ClCl -> CC(=N)OC[Si](C)(C)CCl + Cl	-26.0	-24.8
C#Cc1nc(F)n[nH]1 + [H][H] -> C=Cc1nc(F)n[nH]1	-45.7	-36.9